Calculated enthalpies of homolysis (isolated molecules, 298.15 K, some bonds left out, ±0.5 kcal/mol):

**NC(S)CC(=O)O**

| bond | radicals formed | enthalpy of homolysis (kcal/mol) |
| --- | --- | --- |
| C-N | [NH2] + O=C(O)C[CH]S | 83.2 |
| C-S | N[CH]CC(=O)O + [SH] | 68.3 |
| C-C | N[CH]S + [CH2]C(=O)O | 77.5 |
| C-C | [CH2]C(N)S + O=[C]O | 92.9 |
| C-O | NC(S)C[C]=O + [OH] | 109.6 |
| N-H | [NH]C(S)CC(=O)O + [H] | 100.7 |
| C-H | N[C](S)CC(=O)O + [H] | 88.7 |
| S-H | NC([S])CC(=O)O + [H] | 87.7 |
| C-H | NC(S)[CH]C(=O)O + [H] | 95.4 |
| O-H | NC(S)CC([O])=O + [H] | 110.5 |

**NC(S)Cc1cccs1**

| bond | radicals formed | enthalpy of homolysis (kcal/mol) |
| --- | --- | --- |
| C-N | [NH2] + S[CH]Cc1cccs1 | 82.3 |
| C-S | N[CH]Cc1cccs1 + [SH] | 69.2 |
| C-C | N[CH]S + [CH2]c1cccs1 | 67.2 |
| C-C | [CH2]C(N)S + [c]1cccs1 | 108.7 |
| N-H | [NH]C(S)Cc1cccs1 + [H] | 100.7 |
| C-H | N[C](S)Cc1cccs1 + [H] | 89.2 |
| S-H | NC([S])Cc1cccs1 + [H] | 87.5 |
| C-H | NC(S)[CH]c1cccs1 + [H] | 86.4 |
| C-H | NC(S)Cc1[c]ccs1 + [H] | 115.4 |
| C-H | NC(S)Cc1c[c]cs1 + [H] | 115.4 |
| C-H | NC(S)Cc1cc[c]s1 + [H] | 117.7 |

**NCC(N)CBr**

| bond | radicals formed | enthalpy of homolysis (kcal/mol) |
| --- | --- | --- |
| C-N | [NH2] + [CH2]C(N)CBr | 87.2 |
| C-C | [CH2]N + N[CH]CBr | 71.1 |
| C-N | NC[CH]CBr + [NH2] | 84.8 |
| C-C | N[CH]CN + [CH2]Br | 82.9 |
| C-Br | [CH2]C(N)CN + [Br] | 72.1 |
| N-H | [NH]CC(N)CBr + [H] | 99.4 |
| C-H | N[CH]C(N)CBr + [H] | 92.8 |
| N-H | [NH]C(CN)CBr + [H] | 101.5 |
| C-H | NCC(N)[CH]Br + [H] | 99.6 |

**NCC(N)CC1CCC1**

| bond | radicals formed | enthalpy of homolysis (kcal/mol) |
| --- | --- | --- |
| C-N | [NH2] + [CH2]C(N)CC1CCC1 | 86.5 |
| C-C | [CH2]N + N[CH]CC1CCC1 | 76.0 |
| C-N | NC[CH]CC1CCC1 + [NH2] | 86.8 |
| C-C | N[CH]CN + [CH2]C1CCC1 | 79.9 |
| C-C | [CH2]C(N)CN + [CH]1CCC1 | 89.5 |
| N-H | [NH]CC(N)CC1CCC1 + [H] | 98.4 |
| C-H | N[CH]C(N)CC1CCC1 + [H] | 92.2 |
| C-H | NC[C](N)CC1CCC1 + [H] | 91.6 |
| N-H | [NH]C(CN)CC1CCC1 + [H] | 100.2 |
| C-H | NCC(N)[CH]C1CCC1 + [H] | 98.0 |
| C-H | NCC(N)C[C]1CCC1 + [H] | 97.1 |
| C-H | NCC(N)CC1[CH]CC1 + [H] | 100.5 |
| C-H | NCC(N)CC1C[CH]C1 + [H] | 99.6 |